Calculated positions (Å) and forces (eV/Å, ±0.009), distorted molecules. Atoms in the order of the SMILES, hydrogens last

## C#CCC[C@@H](O)[C@H](O)OC(F)(F)F

Energy above the relaxed shape: 0.453 eV

22
positions, forces
C 1.655 -2.715 -1.977 0.885 -0.245 -2.162
C 1.360 -2.609 -0.818 -0.179 -0.064 -0.214
C 0.946 -2.423 0.549 0.536 -0.323 1.027
C 0.837 -0.955 0.930 -0.732 0.361 -0.942
C -0.285 -0.226 0.122 1.691 -1.864 1.068
O -1.515 -0.826 0.494 3.879 -1.448 3.352
C -0.273 1.214 0.446 -1.187 1.154 0.414
O -0.650 1.484 1.753 0.732 0.260 -0.307
O -1.284 1.752 -0.460 0.175 1.319 -0.252
C -1.102 3.055 -0.835 -1.151 -0.573 -0.142
F -1.031 3.911 0.193 -0.061 -0.458 -0.581
F 0.019 3.188 -1.545 -0.211 0.231 -0.001
F -2.166 3.403 -1.614 1.365 -0.315 0.894
H 2.015 -2.837 -3.023 -0.644 0.195 1.659
H 1.684 -2.915 1.211 -0.238 0.280 -0.265
H 0.015 -2.933 0.748 -0.397 -0.096 -0.105
H 1.793 -0.480 0.738 0.080 0.225 -0.031
H 0.611 -0.859 1.974 -0.100 0.039 0.564
H -0.069 -0.358 -0.927 -0.125 -0.057 -0.463
H -2.105 -0.523 -0.082 -4.092 1.753 -3.599
H 0.674 1.703 0.247 0.126 -0.043 0.032
H -1.362 0.885 1.968 -0.350 -0.333 0.056

## N#CC[C@@H](C#N)Cc1ccc([N+](=O)[O-])cc1

Energy above the relaxed shape: 1.961 eV

25
positions, forces
N 2.536 -2.603 -1.632 0.066 -0.051 0.006
C 1.401 -2.487 -1.450 -0.257 0.334 -0.142
C -0.031 -2.276 -1.241 0.295 -0.543 2.460
C -0.586 -1.038 -1.801 1.274 -2.103 -9.205
C -1.986 -0.969 -1.896 -1.096 0.479 1.589
N -3.119 -0.840 -1.708 -0.519 -0.072 -0.410
C 0.197 0.211 -1.860 0.349 1.417 1.804
C 0.175 0.641 -0.418 0.600 1.072 0.355
C 1.271 0.381 0.407 -0.027 -0.004 0.054
C 1.252 0.740 1.749 -0.033 -0.036 0.009
C 0.121 1.363 2.248 0.026 0.013 0.041
N 0.091 1.746 3.667 -0.005 0.001 -0.036
O -0.924 2.281 4.086 0.010 0.001 0.005
O 1.084 1.505 4.337 -0.006 0.001 0.006
C -0.981 1.645 1.456 -0.033 -0.052 -0.014
C -0.946 1.280 0.117 0.005 -0.011 0.042
H -0.200 -2.052 -0.189 0.435 -0.955 0.736
H -0.566 -3.194 -1.479 -0.162 0.320 -0.167
H -0.404 -1.386 -3.165 -0.600 0.781 2.889
H -0.256 0.976 -2.491 -0.184 -0.277 -0.010
H 1.227 0.079 -2.191 -0.172 -0.351 -0.015
H 2.147 -0.103 -0.002 0.021 0.014 -0.003
H 2.091 0.549 2.399 0.012 0.001 0.016
H -1.838 2.138 1.888 0.006 0.004 -0.006
H -1.798 1.493 -0.513 -0.003 0.020 -0.002